**Calculated isomers of C11H12O3 (gas phase, 298.15 K, machine-learned potential, ±3 kJ/mol)**

{"isomer": "C=CCC(=O)OCOc1ccccc1", "relative_enthalpy_kj_per_mol": 67.4}
{"isomer": "O=CCOC(=O)CCc1ccccc1", "relative_enthalpy_kj_per_mol": 5.1}
{"isomer": "O=CCC(=O)OCCc1ccccc1", "relative_enthalpy_kj_per_mol": 0.0}